## Enthalpies of isomers (computed, gas phase, 298.15 K)

### C4H9BrOS (±1.4 kJ/mol)

isomer: relative enthalpy (kJ/mol)
- CSC[C@@H](Br)CO: 5
- CSC[C@@H](O)CBr: 0

### C12H14O3S (±1.1 kJ/mol)

- CC(=O)c1cccc(/C=C/CS(C)(=O)=O)c1: 0
- CC(=O)c1cccc(/C=C\CS(C)(=O)=O)c1: 4

### C14H17N5O3 (±1.3 kJ/mol)

- CC(=O)Nc1ccc2c(c1)[C@@H](N)N[C@@H]([C@H](O)c1ncon1)C2: 7
- CC(=O)Nc1ccc2c(c1)[C@@H](N)N[C@H]([C@H](O)c1ncon1)C2: 2
- CC(=O)Nc1ccc2c(c1)[C@@H](N)N[C@H]([C@@H](O)c1ncon1)C2: 6
- CC(=O)Nc1ccc2c(c1)[C@@H](N)N[C@@H]([C@@H](O)c1ncon1)C2: 0

### C9H18N2O2 (±2 kJ/mol)

- COC(=O)[C@@H]1NCCC[C@H]1N(C)C: 66
- CCO[C@@]1(C(N)=O)CCCCCN1: 1
- C[C@@H]1CC[C@@H](C(=O)OCCN)CN1: 0
- COC(=O)[C@@H]1C[C@@H](N)CCN(C)C1: 50
- CCN(C)C1(/C=N/O)CCOCC1: 262